## Geometry and vibrations (calculated, isolated molecules, Å, at the energy minimum)

### CC(=O)N[C@@]12OCC[C@@H]1COCO2, C8H13NO4

26
CC(=O)N[C@@]12OCC[C@@H]1COCO2
H -3.317 1.084 2.315
H -3.257 -0.652 1.965
H 0.857 2.943 -0.684
H -0.112 -2.591 -2.262
O 1.459 -1.994 -1.160
C -1.395 0.449 1.692
C 1.200 0.133 -0.035
H -0.410 -2.476 -0.492
C 0.743 2.071 -1.328
C 0.082 -2.020 -1.361
O -0.499 1.436 -0.976
N -1.248 -0.195 0.488
H 2.829 -1.276 0.144
H -2.510 -0.001 3.441
H 2.041 0.466 -1.989
H 1.310 -1.810 0.887
H 2.761 1.491 -0.736
H 0.682 2.394 -2.365
H -2.082 -0.584 0.081
C 1.747 -1.280 0.033
C -0.257 0.158 -0.500
O -0.545 1.166 2.179
C 1.837 1.036 -1.085
O -0.449 -0.732 -1.589
C -2.708 0.185 2.390
H 1.240 0.597 0.948

Harmonic vibrations (cm^-1): 34, 36, 80, 94, 149, 173, 199, 248, 314, 368, 396, 426, 445, 507, 560, 568, 596, 627, 645, 738, 763, 777, 862, 916, 937, 960, 986, 1004, 1014, 1044, 1058, 1060, 1081, 1096, 1150, 1164, 1175, 1211, 1223, 1239, 1255, 1283, 1293, 1317, 1342, 1372, 1394, 1398, 1403, 1414, 1445, 1479, 1495, 1501, 1504, 1523, 1524, 1536, 1767, 2983, 3005, 3057, 3059, 3077, 3109, 3115, 3116, 3136, 3137, 3155, 3157, 3617
Zero-point energy: 573.6 kJ/mol
Entropy at 298.15 K (vibrations below 60 cm^-1 counted as 60): 452.9 J/(mol K)
Rotational constants (GHz): 1.216, 0.700, 0.591

### CC(=O)N[C@@]12OCC[C@H]1COCO2, C8H13NO4

26
CC(=O)N[C@@]12OCC[C@H]1COCO2
H -0.653 3.136 -0.689
C 1.641 -2.326 -0.793
O -1.318 0.164 2.410
C -1.787 0.842 1.243
H -1.145 -0.508 -1.108
O 0.728 -0.489 1.424
O 1.485 0.740 -0.335
H 1.630 2.610 -1.137
N -0.277 -0.783 -0.677
H -0.111 -1.296 3.064
H -0.967 -1.650 1.521
H -1.201 1.686 -1.523
H -2.394 0.168 0.629
O -0.290 -2.427 -2.204
H 1.530 -2.746 0.205
C -0.448 -0.893 2.116
H 0.023 1.898 1.265
H 2.016 -3.084 -1.472
C -0.545 1.327 0.529
H -2.417 1.654 1.595
H 1.012 1.377 -2.253
C 0.303 -1.868 -1.301
H 2.336 -1.494 -0.719
C 0.973 1.750 -1.231
C 0.361 0.143 0.237
C -0.486 2.068 -0.796

Harmonic vibrations (cm^-1): 42, 63, 116, 123, 142, 201, 224, 254, 350, 370, 403, 418, 476, 484, 524, 568, 590, 611, 616, 711, 719, 815, 839, 903, 935, 950, 978, 983, 1010, 1037, 1056, 1067, 1096, 1112, 1148, 1159, 1186, 1208, 1218, 1244, 1259, 1265, 1299, 1331, 1342, 1356, 1381, 1390, 1419, 1426, 1443, 1474, 1483, 1493, 1511, 1514, 1522, 1533, 1760, 3014, 3026, 3063, 3067, 3070, 3077, 3120, 3125, 3137, 3145, 3172, 3179, 3612
Zero-point energy: 573.9 kJ/mol
Entropy at 298.15 K (vibrations below 60 cm^-1 counted as 60): 445.5 J/(mol K)
Rotational constants (GHz): 1.114, 0.771, 0.613